**Computed bond lengths and angles (isolated molecules, atoms numbered as in the SMILES, hydrogens last)**

CN(C)C/C=C\c1cccc(C(N)=O)c1:

bond	length (Å)
C1-N2	1.454
N2-C3	1.454
N2-C4	1.467
C4-C5	1.503
C5=C6	1.342
C6-C7	1.469
C7:C8	1.397
C8:C9	1.390
C9:C10	1.389
C10:C11	1.393
C11-C12	1.498
C12-N13	1.360
C12=O14	1.218
C11:C15	1.391
C15:C7	1.396
C1-H16	1.101
C1-H17	1.089
C1-H18	1.090
C3-H19	1.088
C3-H20	1.101
C3-H21	1.088
C4-H22	1.102
C4-H23	1.092
C5-H24	1.083
C6-H25	1.084
C8-H26	1.082
C9-H27	1.081
C10-H28	1.080
N13-H29	1.002
N13-H30	1.003
C15-H31	1.081

angle	value (degrees)
C1-N2-C3	110.1
C1-N2-C4	109.0
C3-N2-C4	111.1
N2-C4-C5	114.8
C4-C5-C6	126.3
C5-C6-C7	126.6
C6-C7-C8	120.5
C6-C7-C15	120.9
C8-C7-C15	118.6
C7-C8-C9	120.5
C8-C9-C10	120.3
C9-C10-C11	119.8
C10-C11-C12	118.0
C10-C11-C15	119.7

O=S(=O)(Nc1ccccc1)c1cc2ccccc2c2ncnnc12:

bond	length (Å)
O1=S2	1.422
S2=O3	1.425
S2-N4	1.640
N4-C5	1.425
C5:C6	1.393
C6:C7	1.390
C7:C8	1.391
C8:C9	1.390
C9:C10	1.390
S2-C11	1.773
C11:C12	1.355
C12:C13	1.437
C13:C14	1.406
C14:C15	1.379
C15:C16	1.403
C16:C17	1.379
C17:C18	1.403
C18:C19	1.445
C19:N20	1.339
N20:C21	1.321
C21:N22	1.345
N22:N23	1.313
N23:C24	1.346
C10:C5	1.394
C24:C11	1.440
C18:C13	1.409
C24:C19	1.411
N4-H25	1.015
C6-H26	1.079
C7-H27	1.081
C8-H28	1.080
C9-H29	1.081
C10-H30	1.083
C12-H31	1.082
C14-H32	1.081
C15-H33	1.080
C16-H34	1.080
C17-H35	1.080
C21-H36	1.080

angle	value (degrees)
O1-S2-O3	121.5
O1-S2-N4	105.9
O1-S2-C11	108.3
O3-S2-N4	108.7
O3-S2-C11	106.2
N4-S2-C11	105.2
S2-N4-C5	120.1
N4-C5-C6	121.0
N4-C5-C10	118.7
C6-C5-C10	120.3
C5-C6-C7	119.3
C6-C7-C8	120.8
C7-C8-C9	119.6
C8-C9-C10	120.2

C#CCCCC=O:

bond	length (Å)
C1#C2	1.206
C2-C3	1.462
C3-C4	1.532
C4-C5	1.519
C5-C6	1.502
C6=O7	1.208
C1-H8	1.061
C3-H9	1.090
C3-H10	1.090
C4-H11	1.090
C4-H12	1.090
C5-H13	1.094
C5-H14	1.094
C6-H15	1.105

angle	value (degrees)
C1-C2-C3	178.2
C2-C3-C4	112.3
C3-C4-C5	112.9
C4-C5-C6	114.1
C5-C6-O7	124.5

COC(=O)CC#CCF:

bond	length (Å)
C1-O2	1.433
O2-C3	1.342
C3=O4	1.200
C3-C5	1.515
C5-C6	1.455
C6#C7	1.204
C7-C8	1.457
C8-F9	1.386
C1-H10	1.087
C1-H11	1.087
C1-H12	1.083
C5-H13	1.091
C5-H14	1.090
C8-H15	1.089
C8-H16	1.088

angle	value (degrees)
C1-O2-C3	114.3
O2-C3-O4	124.2
O2-C3-C5	109.4
O4-C3-C5	126.4
C3-C5-C6	113.2
C5-C6-C7	179.3
C6-C7-C8	178.5
C7-C8-F9	110.9

c1cc([SiH2]C[C@H]2CO2)ccn1:

bond	length (Å)
C1:C2	1.390
C2:C3	1.399
C3-Si4	1.869
Si4-C5	1.882
C5-C6	1.503
C6-C7	1.461
C7-O8	1.433
C3:C9	1.397
C9:C10	1.391
C10:N11	1.335
N11:C1	1.336
O8-C6	1.436
C1-H12	1.083
C2-H13	1.083
Si4-H14	1.478
Si4-H15	1.474
C5-H16	1.092
C5-H17	1.092
C6-H18	1.085
C7-H19	1.083
C7-H20	1.082
C9-H21	1.082
C10-H22	1.083

angle	value (degrees)
C2-C1-N11	123.8
C1-C2-C3	119.5
C2-C3-Si4	121.5
C2-C3-C9	116.6
Si4-C3-C9	121.9
C3-Si4-C5	109.6
Si4-C5-C6	111.6
C5-C6-C7	123.0
C5-C6-O8	115.7
C7-C6-O8	59.3
C6-C7-O8	59.5
C7-O8-C6	61.2
C3-C9-C10	119.7
C9-C10-N11	123.7

C=C[C@H](S)O/C=C/Br:

bond	length (Å)
C1=C2	1.330
C2-C3	1.500
C3-S4	1.811
C3-O5	1.420
O5-C6	1.357
C6=C7	1.332
C7-Br8	1.882
C1-H9	1.080
C1-H10	1.080
C2-H11	1.083
C3-H12	1.095
S4-H13	1.338
C6-H14	1.080
C7-H15	1.075

angle	value (degrees)
C1-C2-C3	126.3
C2-C3-S4	115.2
C2-C3-O5	105.6
S4-C3-O5	113.0
C3-O5-C6	118.1
O5-C6-C7	127.5
C6-C7-Br8	119.5